**Computed electron affinities of radicals (gas phase, 298.15 K, from a machine-learned potential, ±0.03 eV)**

{"radical": "CC1CSC(C(C)C)C[C]1C(=O)Nc1ccncc1", "anion": "CC1CSC(C(C)C)C[C-]1C(=O)Nc1ccncc1", "electron_affinity_ev": 2.137}
{"radical": "CC(C)C1[C](S(=O)(=O)NP(C)C)C1C", "anion": "CC(C)C1[C-](S(=O)(=O)NP(C)C)C1C", "electron_affinity_ev": 2.204}
{"radical": "CC(C)C1[C](C(=O)OC2NCCN2)CN1C#N", "anion": "CC(C)C1[C-](C(=O)OC2NCCN2)CN1C#N", "electron_affinity_ev": 2.450}
{"radical": "CC(C)C1C(C)C1S(=O)(=O)[N]P(C)C", "anion": "CC(C)C1C(C)C1S(=O)(=O)[N-]P(C)C", "electron_affinity_ev": 2.801}
{"radical": "CC(C)C1CC(C(=O)[N]c2ccncc2)C(C)CS1", "anion": "CC(C)C1CC(C(=O)[N-]c2ccncc2)C(C)CS1", "electron_affinity_ev": 3.362}